# Enthalpies of homolysis, calculated (isolated molecules, 298.15 K, some bonds left out, ±0.03 eV)

## CC(C)(C)c1cnns1

bond	radicals formed	enthalpy of homolysis (eV)
C-H	[CH2]C(C)(C)c1cnns1 + [H]	4.466
C-C	C[C](C)C + [c]1cnns1	4.630
C-H	CC(C)(C)c1[c]nns1 + [H]	5.024

## CC(C)(C)c1coc(C(=O)NC2(C=NO)CC2)c1

bond	radicals formed	enthalpy of homolysis (eV)
N-O	CC(C)(C)c1coc(C(=O)NC2(C=[N])CC2)c1 + [OH]	2.684
C-C	[CH3] + C[C](C)c1coc(C(=O)NC2(C=NO)CC2)c1	3.387
O-H	CC(C)(C)c1coc(C(=O)NC2(C=N[O])CC2)c1 + [H]	3.661
C-N	CC(C)(C)c1coc([C]=O)c1 + [NH]C1(C=NO)CC1	4.004
C-N	CC(C)(C)c1coc(C([NH])=O)c1 + ON=C[C]1CC1	4.067
C-C	CC(C)(C)c1coc(C(=O)N[C]2CC2)c1 + [CH]=NO	4.365
C-H	[CH2]C(C)(C)c1coc(C(=O)NC2(C=NO)CC2)c1 + [H]	4.459
N-H	CC(C)(C)c1coc(C(=O)[N]C2(C=NO)CC2)c1 + [H]	4.527
C-H	CC(C)(C)c1coc(C(=O)NC2([C]=NO)CC2)c1 + [H]	4.562
C-C	C[C](C)C + O=C(NC1(C=NO)CC1)c1c[c]co1	4.668
C-H	CC(C)(C)c1coc(C(=O)NC2(C=NO)[CH]C2)c1 + [H]	4.709
C-C	CC(C)(C)c1c[c]oc1 + O=[C]NC1(C=NO)CC1	4.787
C-H	CC(C)(C)c1[c]oc(C(=O)NC2(C=NO)CC2)c1 + [H]	5.176
C-H	CC(C)(C)c1[c]c(C(=O)NC2(C=NO)CC2)oc1 + [H]	5.228

## CC(C)(C)c1cocc1CCO

bond	radicals formed	enthalpy of homolysis (eV)
C-C	[CH2]c1cocc1C(C)(C)C + [CH2]O	3.285
C-C	[CH3] + C[C](C)c1cocc1CCO	3.399
C-H	CC(C)(C)c1cocc1[CH]CO + [H]	3.896
C-H	CC(C)(C)c1cocc1C[CH]O + [H]	4.107
C-O	[CH2]Cc1cocc1C(C)(C)C + [OH]	4.146
C-H	[CH2]C(C)(C)c1cocc1CCO + [H]	4.408
C-C	C[C](C)C + OCCc1[c]coc1	4.587
O-H	CC(C)(C)c1cocc1CC[O] + [H]	4.597
C-C	CC(C)(C)c1[c]coc1 + [CH2]CO	4.728
C-H	CC(C)(C)c1co[c]c1CCO + [H]	5.172
C-H	CC(C)(C)c1[c]occ1CCO + [H]	5.202

## CC(C)(C)c1n[nH]c2c(NC(=O)n3nnnc3N)nccc12

bond	radicals formed	enthalpy of homolysis (eV)
C-C	[CH3] + C[C](C)c1n[nH]c2c(NC(=O)n3nnnc3N)nccc12	3.329
C-N	CC(C)(C)c1n[nH]c2c(N[C]=O)nccc12 + NC1=NN=N[N]1	3.765
C-N	CC(C)(C)c1n[nH]c2c([NH])nccc12 + Nc1nnnn1[C]=O	4.018
N-H	CC(C)(C)c1n[nH]c2c(NC(=O)n3nnnc3[NH])nccc12 + [H]	4.420
N-H	CC(C)(C)C1=N[N]c2c1ccnc2NC(=O)n1nnnc1N + [H]	4.425
C-H	[CH2]C(C)(C)c1n[nH]c2c(NC(=O)n3nnnc3N)nccc12 + [H]	4.427
N-H	CC(C)(C)c1n[nH]c2c([N]C(=O)n3nnnc3N)nccc12 + [H]	4.530
C-C	C[C](C)C + Nc1nnnn1C(=O)Nc1nccc2[c]n[nH]c12	4.643
C-H	CC(C)(C)c1n[nH]c2c(NC(=O)n3nnnc3N)n[c]cc12 + [H]	4.785
C-H	CC(C)(C)c1n[nH]c2c(NC(=O)n3nnnc3N)nc[c]c12 + [H]	4.953
C-N	CC(C)(C)c1n[nH]c2[c]nccc12 + [NH]C(=O)n1nnnc1N	5.016
C-N	CC(C)(C)c1n[nH]c2c(NC(=O)n3[c]nnn3)nccc12 + [NH2]	5.243

## CC(C)(C)c1nc(C(=O)Nc2cnncn2)c(N)s1

bond	radicals formed	enthalpy of homolysis (eV)
C-C	[CH3] + C[C](C)c1nc(C(=O)Nc2cnncn2)c(N)s1	3.138
N-H	CC(C)(C)c1nc(C(=O)Nc2cnncn2)c([NH])s1 + [H]	3.835
C-N	CC(C)(C)c1nc([C]=O)c(N)s1 + [NH]c1cnncn1	4.210
C-H	[CH2]C(C)(C)c1nc(C(=O)Nc2cnncn2)c(N)s1 + [H]	4.433
C-C	C[C](C)C + Nc1s[c]nc1C(=O)Nc1cnncn1	4.455
C-H	CC(C)(C)c1nc(C(=O)Nc2[c]nncn2)c(N)s1 + [H]	4.746
C-H	CC(C)(C)c1nc(C(=O)Nc2cnn[c]n2)c(N)s1 + [H]	4.758
C-N	CC(C)(C)c1nc(C(=O)Nc2cnncn2)[c]s1 + [NH2]	4.942
C-N	CC(C)(C)c1nc(C([NH])=O)c(N)s1 + [c]1cnncn1	4.954
N-H	CC(C)(C)c1nc(C(=O)[N]c2cnncn2)c(N)s1 + [H]	4.992
C-C	CC(C)(C)c1n[c]c(N)s1 + O=[C]Nc1cnncn1	5.070

## CC(C)(C)c1nc(C=NO)nnc1C(F)(F)F

bond	radicals formed	enthalpy of homolysis (eV)
N-O	CC(C)(C)c1nc(C=[N])nnc1C(F)(F)F + [OH]	2.766
C-C	[CH3] + C[C](C)c1nc(C=NO)nnc1C(F)(F)F	3.189
O-H	CC(C)(C)c1nc(C=N[O])nnc1C(F)(F)F + [H]	3.545
C-C	C[C](C)C + ON=Cc1n[c]c(C(F)(F)F)nn1	3.929
C-C	CC(C)(C)c1[c]nnc(C=NO)n1 + F[C](F)F	4.103
C-H	[CH2]C(C)(C)c1nc(C=NO)nnc1C(F)(F)F + [H]	4.368
C-H	CC(C)(C)c1nc([C]=NO)nnc1C(F)(F)F + [H]	4.608
C-C	CC(C)(C)c1n[c]nnc1C(F)(F)F + [CH]=NO	4.716
C-F	CC(C)(C)c1nc(C=NO)nnc1[C](F)F + [F]	5.016

## CC(C)(C)c1nc(NO)n(C(N)=O)n1

bond	radicals formed	enthalpy of homolysis (eV)
N-O	CC(C)(C)c1nc([NH])n(C(N)=O)n1 + [OH]	2.288
C-C	[CH3] + C[C](C)c1nc(NO)n(C(N)=O)n1	3.340
O-H	CC(C)(C)c1nc(N[O])n(C(N)=O)n1 + [H]	3.340
N-H	CC(C)(C)c1nc([N]O)n(C(N)=O)n1 + [H]	3.587
C-N	CC(C)(C)C1=N[N]C(NO)=N1 + N[C]=O	3.699
C-N	CC(C)(C)c1n[c]n(C(N)=O)n1 + [NH]O	4.078
C-H	[CH2]C(C)(C)c1nc(NO)n(C(N)=O)n1 + [H]	4.437
C-N	CC(C)(C)c1nc(NO)n([C]=O)n1 + [NH2]	4.707
C-C	C[C](C)C + NC(=O)n1n[c]nc1NO	4.729
N-H	CC(C)(C)c1nc(NO)n(C([NH])=O)n1 + [H]	5.116

## CC(C)(C)c1nc(OC(F)(F)F)n(C(C)(C)CB(O)O)n1

bond	radicals formed	enthalpy of homolysis (eV)
C-O	CC(C)(C)c1nc([O])n(C(C)(C)CB(O)O)n1 + F[C](F)F	3.171
C-C	[CH3] + C[C](C)c1nc(OC(F)(F)F)n(C(C)(C)CB(O)O)n1	3.357
C-C	C[C](CB(O)O)n1nc(C(C)(C)C)nc1OC(F)(F)F + [CH3]	3.600
C-C	C[C](C)n1nc(C(C)(C)C)nc1OC(F)(F)F + [CH2]B(O)O	3.615
C-N	CC(C)(C)C1=N[N]C(OC(F)(F)F)=N1 + C[C](C)CB(O)O	3.884
C-H	CC(C)(C)c1nc(OC(F)(F)F)n(C(C)(C)[CH]B(O)O)n1 + [H]	4.304
C-H	[CH2]C(C)(C)c1nc(OC(F)(F)F)n(C(C)(C)CB(O)O)n1 + [H]	4.464
C-H	[CH2]C(C)(CB(O)O)n1nc(C(C)(C)C)nc1OC(F)(F)F + [H]	4.495
C-B	[CH2]C(C)(C)n1nc(C(C)(C)C)nc1OC(F)(F)F + O[B]O	4.699
C-C	C[C](C)C + CC(C)(CB(O)O)n1n[c]nc1OC(F)(F)F	4.796
C-O	CC(C)(C)c1n[c]n(C(C)(C)CB(O)O)n1 + [O]C(F)(F)F	4.844
O-H	CC(C)(C)c1nc(OC(F)(F)F)n(C(C)(C)CB([O])O)n1 + [H]	4.979
C-F	CC(C)(C)c1nc(O[C](F)F)n(C(C)(C)CB(O)O)n1 + [F]	5.611
B-O	CC(C)(C)c1nc(OC(F)(F)F)n(C(C)(C)C[B]O)n1 + [OH]	6.547